A relaxed molecule: calculated positions (Å); atoms in the order of the SMILES, hydrogens last

**C=C[C@@H](Br)S/C=C/B(O)O**

Bonds of each atom but hydrogen, with their lengths:
C1: C2 1.331, H11 1.080, H12 1.081
C2: C1 1.331, C3 1.487, H13 1.083
C3: C2 1.487, Br4 1.978, S5 1.792, H14 1.085
Br4: C3 1.978
S5: C3 1.792, C6 1.745
C6: S5 1.745, C7 1.342, H15 1.084
C7: C6 1.342, B8 1.549, H16 1.084
B8: C7 1.549, O9 1.367, O10 1.369
O9: B8 1.367, H17 0.958
O10: B8 1.369, H18 0.957

Angles: C1–C2–C3 122°, C2–C3–Br4 109°, C2–C3–S5 109°, Br4–C3–S5 112°, C3–S5–C6 101°, S5–C6–C7 123°, C6–C7–B8 121°, C7–B8–O9 118°, C7–B8–O10 118°, O9–B8–O10 124°

C3 [C@@H]: H14, Br4, S5 clockwise seen from C2
C6=C7 E: S5 and B8 on opposite sides

{"atoms": ["C", "C", "C", "Br", "S", "C", "C", "B", "O", "O", "H", "H", "H", "H", "H", "H", "H", "H"],
 "positions": [[-0.432, 1.837, 3.723], [-1.193, 1.329, 2.756], [-0.669, 0.366, 1.751], [-1.581, -1.371, 2.001], [-0.917, 1.032, 0.106], [-0.076, -0.157, -0.855], [0.192, 0.002, -2.16], [0.914, -1.108, -2.964], [1.135, -0.886, -4.295], [1.296, -2.245, -2.304], [-0.834, 2.542, 4.435], [0.608, 1.559, 3.824], [-2.236, 1.602, 2.658], [0.38, 0.141, 1.914], [0.197, -1.068, -0.335], [-0.103, 0.921, -2.654], [1.584, -1.594, -4.758], [1.733, -2.905, -2.842]]}